Tautomers, calculated (isolated molecules, 298.15 K, ±2 kJ/mol):

{"tautomer_a": "CC(=O)CCO[SiH2]CCO", "tautomer_b": "C=C(O)CCO[SiH2]CCO", "delta_h_a_to_b_kj_per_mol": 56.8, "delta_g_a_to_b_kj_per_mol": 55.4}
{"tautomer_a": "CC(=O)CCO[SiH2]CCO", "tautomer_b": "CC(O)=CCO[SiH2]CCO", "delta_h_a_to_b_kj_per_mol": 45.9, "delta_g_a_to_b_kj_per_mol": 42.0}
{"tautomer_a": "N#Cc1nc(S)cs1", "tautomer_b": "N#CC1=NC(=S)CS1", "delta_h_a_to_b_kj_per_mol": 53.4, "delta_g_a_to_b_kj_per_mol": 54.0}
{"tautomer_a": "CSC(N)C(=O)OCN(C)C", "tautomer_b": "CSC(=N)C(O)OCN(C)C", "delta_h_a_to_b_kj_per_mol": 68.2, "delta_g_a_to_b_kj_per_mol": 72.2}
{"tautomer_a": "CSC(N)C(=O)OCN(C)C", "tautomer_b": "CSC(N)=C(O)OCN(C)C", "delta_h_a_to_b_kj_per_mol": 91.7, "delta_g_a_to_b_kj_per_mol": 92.5}
{"tautomer_a": "CC=C=CC(N)=O", "tautomer_b": "CC=C=CC(=N)O", "delta_h_a_to_b_kj_per_mol": 50.8, "delta_g_a_to_b_kj_per_mol": 52.7}
{"tautomer_a": "O=C(CCl)Oc1ccccc1", "tautomer_b": "OC(=CCl)Oc1ccccc1", "delta_h_a_to_b_kj_per_mol": 85.1, "delta_g_a_to_b_kj_per_mol": 87.5}
{"tautomer_a": "c1cc(C2CC2)[nH]n1", "tautomer_b": "c1cc(C2CC2)n[nH]1", "delta_h_a_to_b_kj_per_mol": -4.0, "delta_g_a_to_b_kj_per_mol": -3.7}
{"tautomer_a": "C=CCC(N)C(=O)NCN(C)C", "tautomer_b": "C=CCC(N)C(O)=NCN(C)C", "delta_h_a_to_b_kj_per_mol": 54.3, "delta_g_a_to_b_kj_per_mol": 54.5}
{"tautomer_a": "C=CCC(N)C(=O)NCN(C)C", "tautomer_b": "C=CCC(N)=C(O)NCN(C)C", "delta_h_a_to_b_kj_per_mol": 92.4, "delta_g_a_to_b_kj_per_mol": 92.0}
{"tautomer_a": "C=CCC(N)C(=O)NCN(C)C", "tautomer_b": "C=CCC(=N)C(O)NCN(C)C", "delta_h_a_to_b_kj_per_mol": 93.8, "delta_g_a_to_b_kj_per_mol": 92.1}
{"tautomer_a": "C=CCC(N)C(=O)NCN(C)C", "tautomer_b": "C=CC=C(N)C(O)NCN(C)C", "delta_h_a_to_b_kj_per_mol": 80.3, "delta_g_a_to_b_kj_per_mol": 81.6}
{"tautomer_a": "C=CCC=Cc1cccc(NC(C)=O)c1", "tautomer_b": "C=CCC=Cc1cccc(NC(=C)O)c1", "delta_h_a_to_b_kj_per_mol": 101.3, "delta_g_a_to_b_kj_per_mol": 104.8}
{"tautomer_a": "C=CCC=Cc1cccc(NC(C)=O)c1", "tautomer_b": "C=CCC=Cc1cccc(N=C(C)O)c1", "delta_h_a_to_b_kj_per_mol": 44.3, "delta_g_a_to_b_kj_per_mol": 47.1}